# Computed bond dissociation enthalpies (gas phase, 298.15 K, ±1.8 kJ/mol)

## CC=NCC1CC1

bond: radicals formed; bond dissociation enthalpy (kJ/mol)
- C-C: [CH3] + [CH]=NCC1CC1; 379.7
- C-N: CC=[N] + [CH2]C1CC1; 302.7
- C-C: [CH2]N=CC + [CH]1CC1; 365.0
- C-H: [CH2]C=NCC1CC1 + [H]; 381.3
- C-H: C[C]=NCC1CC1 + [H]; 404.9
- C-H: CC=N[CH]C1CC1 + [H]; 350.4
- C-H: CC=NC[C]1CC1 + [H]; 449.2
- C-H: CC=NCC1[CH]C1 + [H]; 455.0

## CC=NCCN

- C-C: [CH3] + [CH]=NCCN; 382.3
- C-N: CC=[N] + [CH2]CN; 320.5
- C-C: [CH2]N=CC + [CH2]N; 302.2
- C-N: [CH2]CN=CC + [NH2]; 365.0
- C-H: [CH2]C=NCCN + [H]; 381.0
- C-H: C[C]=NCCN + [H]; 407.2
- C-H: CC=N[CH]CN + [H]; 366.4
- C-H: CC=NC[CH]N + [H]; 389.3
- N-H: CC=NCC[NH] + [H]; 421.6

## CC=NCN

- C-C: [CH3] + [CH]=NCN; 379.7
- C-N: CC=[N] + [CH2]N; 295.2
- C-N: [CH2]N=CC + [NH2]; 322.0
- C-H: [CH2]C=NCN + [H]; 381.4
- C-H: C[C]=NCN + [H]; 404.3
- C-H: CC=N[CH]N + [H]; 330.2
- N-H: CC=NC[NH] + [H]; 422.9

## CC=NCNC(C)=O

- C-C: [CH3] + [CH]=NCNC(C)=O; 391.3
- C-N: CC=[N] + [CH2]NC(C)=O; 294.7
- C-N: [CH2]N=CC + CC([NH])=O; 359.4
- C-N: CC=NC[NH] + C[C]=O; 403.6
- C-C: CC=NCN[C]=O + [CH3]; 370.9
- C-H: [CH2]C=NCNC(C)=O + [H]; 383.5
- C-H: C[C]=NCNC(C)=O + [H]; 414.0
- C-H: CC=N[CH]NC(C)=O + [H]; 335.8
- N-H: CC=NC[N]C(C)=O + [H]; 454.9
- C-H: [CH2]C(=O)NCN=CC + [H]; 411.7

## CC=NCO

- C-C: [CH3] + [CH]=NCO; 383.5
- C-N: CC=[N] + [CH2]O; 312.2
- C-O: [CH2]N=CC + [OH]; 356.9
- C-H: [CH2]C=NCO + [H]; 381.5
- C-H: C[C]=NCO + [H]; 406.8
- C-H: CC=N[CH]O + [H]; 330.9
- O-H: CC=NC[O] + [H]; 435.6

## CC=NCS(C)(=O)=O

- C-C: [CH3] + [CH]=NCS(C)(=O)=O; 394.4
- C-N: CC=[N] + [CH2]S(C)(=O)=O; 326.1
- C-S: [CH2]N=CC + C[S](=O)=O; 253.0
- C-S: CC=NC[S](=O)=O + [CH3]; 304.8
- C-H: [CH2]C=NCS(C)(=O)=O + [H]; 381.7
- C-H: C[C]=NCS(C)(=O)=O + [H]; 413.8
- C-H: CC=N[CH]S(C)(=O)=O + [H]; 387.1
- C-H: [CH2]S(=O)(=O)CN=CC + [H]; 437.6

## CC=NCSC

- C-C: [CH3] + [CH]=NCSC; 384.1
- C-N: CC=[N] + [CH2]SC; 281.6
- C-S: [CH2]N=CC + C[S]; 257.2
- C-S: CC=NC[S] + [CH3]; 311.4
- C-H: [CH2]C=NCSC + [H]; 379.7
- C-H: C[C]=NCSC + [H]; 407.4
- C-H: CC=N[CH]SC + [H]; 343.5
- C-H: [CH2]SCN=CC + [H]; 395.5

## CC=NC[N+](=O)[O-]

- C-C: [CH3] + [CH]=NC[N+](=O)[O-]; 391.2
- C-N: CC=[N] + [CH2][N+](=O)[O-]; 308.5
- C-H: [CH2]C=NC[N+](=O)[O-] + [H]; 384.7
- C-H: C[C]=NC[N+](=O)[O-] + [H]; 410.2
- C-H: CC=N[CH][N+](=O)[O-] + [H]; 361.5
- C-N: [CH2]N=CC + O=[N+][O-]; 201.2